Calculated bond strengths (isolated molecules, 298.15 K, some bonds left out, machine-learned potential, ±0.5 kcal/mol)

C[Si](C)(C)C(=O)C(=O)S(C)(=O)=O

bond: radicals formed; bond dissociation enthalpy (kcal/mol)
C-H: [CH2]S(=O)(=O)C(=O)C(=O)[Si](C)(C)C + hydrogen atom ([H]); 103.4
C-H: [CH2][Si](C)(C)C(=O)C(=O)S(C)(=O)=O + hydrogen atom ([H]); 101.5
C-Si: methyl radical ([CH3]) + C[Si](C)C(=O)C(=O)S(C)(=O)=O; 89.6
C-Si: C[Si](C)C + CS(=O)(=O)C(=O)[C]=O; 73.7
C-S: C[Si](C)(C)C(=O)C(=O)[S](=O)=O + methyl radical ([CH3]); 63.3
C-S: C[Si](C)(C)C(=O)[C]=O + C[S](=O)=O; 48.3

CS(=O)(=O)C1CC(c2ccccc2)C(=O)O1

C-H: CS(=O)(=O)C1CC(c2cc[c]cc2)C(=O)O1 + hydrogen atom ([H]); 113.1
C-H: CS(=O)(=O)C1CC(c2c[c]ccc2)C(=O)O1 + hydrogen atom ([H]); 112.9
C-H: CS(=O)(=O)C1CC(c2[c]cccc2)C(=O)O1 + hydrogen atom ([H]); 112.2
C-H: [CH2]S(=O)(=O)C1CC(c2ccccc2)C(=O)O1 + hydrogen atom ([H]); 104.9
C-H: CS(=O)(=O)C1[CH]C(c2ccccc2)C(=O)O1 + hydrogen atom ([H]); 99.2
C-H: CS(=O)(=O)[C]1CC(c2ccccc2)C(=O)O1 + hydrogen atom ([H]); 98.4
C-C: CS(=O)(=O)C1C[CH]C(=O)O1 + phenyl radical ([c]1ccccc1); 97.3
C-H: CS(=O)(=O)C1C[C](c2ccccc2)C(=O)O1 + hydrogen atom ([H]); 82.0
C-S: methyl radical ([CH3]) + O=C1OC([S](=O)=O)CC1c1ccccc1; 72.9
C-S: C[S](=O)=O + O=C1O[CH]CC1c1ccccc1; 69.2

CC(=O)Oc1cc(C(C)=O)[nH]n1

C-H: CC(=O)Oc1[c]c(C(C)=O)[nH]n1 + hydrogen atom ([H]); 121.0
C-C: CC(=O)Oc1c[c][nH]n1 + acetyl radical (C[C]=O); 107.1
N-H: CC(=O)OC1=N[N]C(C(C)=O)=C1 + hydrogen atom ([H]); 105.2
C-O: CC([O])=O + CC(=O)c1c[c]n[nH]1; 104.7
C-H: [CH2]C(=O)Oc1cc(C(C)=O)[nH]n1 + hydrogen atom ([H]); 98.3
C-H: [CH2]C(=O)c1cc(OC(C)=O)n[nH]1 + hydrogen atom ([H]); 96.2
C-C: methyl radical ([CH3]) + CC(=O)c1cc(O[C]=O)n[nH]1; 95.0
C-C: CC(=O)Oc1cc([C]=O)[nH]n1 + methyl radical ([CH3]); 88.6
C-O: acetyl radical (C[C]=O) + CC(=O)c1cc([O])n[nH]1; 75.5

CC(=O)C1CCN(O)CC1

C-H: CC(=O)C1[CH]CN(O)CC1 + hydrogen atom ([H]); 100.6
C-H: [CH2]C(=O)C1CCN(O)CC1 + hydrogen atom ([H]); 96.0
C-H: CC(=O)C1C[CH]N(O)CC1 + hydrogen atom ([H]); 95.3
C-H: CC(=O)[C]1CCN(O)CC1 + hydrogen atom ([H]); 89.2
C-C: methyl radical ([CH3]) + O=[C]C1CCN(O)CC1; 84.1
C-C: acetyl radical (C[C]=O) + ON1CC[CH]CC1; 82.3
O-H: CC(=O)C1CCN([O])CC1 + hydrogen atom ([H]); 75.2
N-O: CC(=O)C1CC[N]CC1 + hydroxyl radical ([OH]); 63.8

c1ccc(Cc2nc(-c3ccccc3)c[nH]2)cc1

C-C: [c]1c[nH]c(Cc2ccccc2)n1 + phenyl radical ([c]1ccccc1); 124.8
C-H: [c]1[nH]c(Cc2ccccc2)nc1-c1ccccc1 + hydrogen atom ([H]); 119.8
C-H: [c]1ccc(Cc2nc(-c3ccccc3)c[nH]2)cc1 + hydrogen atom ([H]); 113.0
C-H: [c]1ccc(-c2c[nH]c(Cc3ccccc3)n2)cc1 + hydrogen atom ([H]); 112.8
C-H: [c]1ccccc1Cc1nc(-c2ccccc2)c[nH]1 + hydrogen atom ([H]); 112.7
C-H: [c]1cccc(Cc2nc(-c3ccccc3)c[nH]2)c1 + hydrogen atom ([H]); 112.7
C-H: [c]1cccc(-c2c[nH]c(Cc3ccccc3)n2)c1 + hydrogen atom ([H]); 112.3
C-H: [c]1ccccc1-c1c[nH]c(Cc2ccccc2)n1 + hydrogen atom ([H]); 112.0
C-C: benzyl radical ([CH2]c1ccccc1) + [c]1nc(-c2ccccc2)c[nH]1; 98.3
C-C: phenyl radical ([c]1ccccc1) + [CH2]c1nc(-c2ccccc2)c[nH]1; 91.3
N-H: C1=C(c2ccccc2)N=C(Cc2ccccc2)[N]1 + hydrogen atom ([H]); 89.4
C-H: [CH](c1ccccc1)c1nc(-c2ccccc2)c[nH]1 + hydrogen atom ([H]); 82.5

COC(=O)C1CC1B(O)O

B-O: COC(=O)C1CC1[B]O + hydroxyl radical ([OH]); 150.0
C-B: COC(=O)C1[CH]C1 + O[B]O; 117.1
O-H: COC(=O)C1CC1B([O])O + hydrogen atom ([H]); 116.1
C-H: COC(=O)C1[CH]C1B(O)O + hydrogen atom ([H]); 111.5
C-H: COC(=O)[C]1CC1B(O)O + hydrogen atom ([H]); 107.8
C-C: CO[C]=O + OB(O)C1[CH]C1; 106.7
C-H: COC(=O)C1C[C]1B(O)O + hydrogen atom ([H]); 105.0
C-O: methoxy radical (C[O]) + O=[C]C1CC1B(O)O; 102.5
C-O: methyl radical ([CH3]) + [O]C(=O)C1CC1B(O)O; 89.7